Enthalpies of homolysis (calculated, isolated molecules, 298.15 K, ±2 kJ/mol)

**CC(C)C1CCN(N(C)C)CC1**

bond,radicals formed,enthalpy of homolysis (kJ/mol)
N-N,CC(C)C1CC[N]CC1 + C[N]C,241.1
C-N,C[N]N1CCC(C(C)C)CC1 + [CH3] (methyl radical),266.6
C-C,C[CH]C (isopropyl radical) + CN(C)N1CC[CH]CC1,360.3
C-C,[CH3] (methyl radical) + C[CH]C1CCN(N(C)C)CC1,365.3
C-H,[CH2]N(C)N1CCC(C(C)C)CC1 + [H] (hydrogen atom),387.1
C-H,CC(C)C1C[CH]N(N(C)C)CC1 + [H] (hydrogen atom),388.2
C-H,C[C](C)C1CCN(N(C)C)CC1 + [H] (hydrogen atom),404.3
C-H,CC(C)[C]1CCN(N(C)C)CC1 + [H] (hydrogen atom),407.3
C-H,CC(C)C1[CH]CN(N(C)C)CC1 + [H] (hydrogen atom),418.9
C-H,[CH2]C(C)C1CCN(N(C)C)CC1 + [H] (hydrogen atom),425.5

**CC(C)C1CCN(N)CC1**

bond,radicals formed,enthalpy of homolysis (kJ/mol)
N-N,CC(C)C1CC[N]CC1 + [NH2] (amino radical),268.9
N-H,CC(C)C1CCN([NH])CC1 + [H] (hydrogen atom),340.4
C-C,C[CH]C (isopropyl radical) + NN1CC[CH]CC1,360.5
C-C,[CH3] (methyl radical) + C[CH]C1CCN(N)CC1,365.3
C-H,CC(C)C1C[CH]N(N)CC1 + [H] (hydrogen atom),388.9
C-H,C[C](C)C1CCN(N)CC1 + [H] (hydrogen atom),404.7
C-H,CC(C)[C]1CCN(N)CC1 + [H] (hydrogen atom),407.6
C-H,CC(C)C1[CH]CN(N)CC1 + [H] (hydrogen atom),419.1
C-H,[CH2]C(C)C1CCN(N)CC1 + [H] (hydrogen atom),424.5

**CC(C)C1CCN(S)CC1**

bond,radicals formed,enthalpy of homolysis (kJ/mol)
N-S,CC(C)C1CC[N]CC1 + [SH] (sulfanyl radical),264.9
S-H,CC(C)C1CCN([S])CC1 + [H] (hydrogen atom),294.9
C-C,C[CH]C (isopropyl radical) + SN1CC[CH]CC1,360.9
C-C,[CH3] (methyl radical) + C[CH]C1CCN(S)CC1,365.5
C-H,CC(C)C1C[CH]N(S)CC1 + [H] (hydrogen atom),391.7
C-H,C[C](C)C1CCN(S)CC1 + [H] (hydrogen atom),404.6
C-H,CC(C)[C]1CCN(S)CC1 + [H] (hydrogen atom),407.8
C-H,CC(C)C1[CH]CN(S)CC1 + [H] (hydrogen atom),418.7
C-H,[CH2]C(C)C1CCN(S)CC1 + [H] (hydrogen atom),424.5